Calculated bond strengths (gas phase, 298.15 K, machine-learned potential, ±0.02 eV)

C=Cc1cocc1C=O

bond: radicals formed; bond dissociation enthalpy (eV)
- C-H: C=Cc1cocc1[C]=O + [H]; 3.896
- C-C: C=Cc1[c]coc1 + [CH]=O; 4.525
- C-H: C=[C]c1cocc1C=O + [H]; 4.556
- C-H: [CH]=Cc1cocc1C=O + [H]; 4.815
- C-H: C=Cc1co[c]c1C=O + [H]; 5.185
- C-H: C=Cc1[c]occ1C=O + [H]; 5.207
- C-C: [CH]=C + O=Cc1[c]coc1; 5.371

CN(C)c1nnco1

- C-N: [CH3] + C[N]c1nnco1; 3.194
- C-H: [CH2]N(C)c1nnco1 + [H]; 4.030
- C-N: C[N]C + [c]1nnco1; 4.776
- C-H: CN(C)c1nn[c]o1 + [H]; 5.217